**Enthalpies of homolysis (calculated, gas phase, 298.15 K, some bonds left out, ±0.5 kcal/mol)**

COC(=O)COC(=O)C(N)[N+](=O)[O-]:

| bond | radicals formed | enthalpy of homolysis (kcal/mol) |
| --- | --- | --- |
| N-H | COC(=O)COC(=O)C([NH])[N+](=O)[O-] + [H] (hydrogen atom) | 106.4 |
| C-O | COC(=O)C[O] + NC([C]=O)[N+](=O)[O-] | 102.7 |
| C-O | C[O] (methoxy radical) + NC(C(=O)OC[C]=O)[N+](=O)[O-] | 101.0 |
| C-H | [CH2]OC(=O)COC(=O)C(N)[N+](=O)[O-] + [H] (hydrogen atom) | 100.2 |
| C-H | COC(=O)[CH]OC(=O)C(N)[N+](=O)[O-] + [H] (hydrogen atom) | 94.0 |
| C-N | COC(=O)COC(=O)[CH][N+](=O)[O-] + [NH2] (amino radical) | 90.6 |
| C-C | CO[C]=O + [CH2]OC(=O)C(N)[N+](=O)[O-] | 90.6 |
| C-O | [CH3] (methyl radical) + NC(C(=O)OCC([O])=O)[N+](=O)[O-] | 90.0 |
| C-O | [CH2]C(=O)OC + NC(C([O])=O)[N+](=O)[O-] | 86.2 |
| C-H | COC(=O)COC(=O)[C](N)[N+](=O)[O-] + [H] (hydrogen atom) | 81.5 |
| C-C | COC(=O)CO[C]=O + N[CH][N+](=O)[O-] | 74.2 |
| C-N | COC(=O)COC(=O)[CH]N + O=[N+][O-] | 40.1 |

COC(N)C(=O)OCBr:

| bond | radicals formed | enthalpy of homolysis (kcal/mol) |
| --- | --- | --- |
| N-H | COC([NH])C(=O)OCBr + [H] (hydrogen atom) | 104.3 |
| C-H | COC(N)C(=O)O[CH]Br + [H] (hydrogen atom) | 100.0 |
| C-H | [CH2]OC(N)C(=O)OCBr + [H] (hydrogen atom) | 97.3 |
| C-O | COC(N)[C]=O + [O]CBr | 95.6 |
| C-O | COC(N)C([O])=O + [CH2]Br | 87.7 |
| C-C | CO[CH]N + O=[C]OCBr | 87.3 |
| C-O | [CH3] (methyl radical) + NC([O])C(=O)OCBr | 86.1 |
| C-H | CO[C](N)C(=O)OCBr + [H] (hydrogen atom) | 80.4 |
| C-N | CO[CH]C(=O)OCBr + [NH2] (amino radical) | 78.8 |
| C-Br | [CH2]OC(=O)C(N)OC + [Br] (bromine atom) | 68.4 |
| C-O | C[O] (methoxy radical) + N[CH]C(=O)OCBr | 68.0 |

COC(N)C(=O)OCC#N:

| bond | radicals formed | enthalpy of homolysis (kcal/mol) |
| --- | --- | --- |
| C-C | [CH2]OC(=O)C(N)OC + [C]#N | 114.6 |
| N-H | COC([NH])C(=O)OCC#N + [H] (hydrogen atom) | 104.2 |
| C-O | COC(N)[C]=O + N#CC[O] | 99.3 |
| C-H | [CH2]OC(N)C(=O)OCC#N + [H] (hydrogen atom) | 97.0 |
| C-H | COC(N)C(=O)O[CH]C#N + [H] (hydrogen atom) | 91.0 |
| C-C | CO[CH]N + N#CCO[C]=O | 88.1 |
| C-O | [CH3] (methyl radical) + N#CCOC(=O)C(N)[O] | 85.8 |
| C-H | CO[C](N)C(=O)OCC#N + [H] (hydrogen atom) | 81.1 |
| C-N | CO[CH]C(=O)OCC#N + [NH2] (amino radical) | 78.7 |
| C-O | COC(N)C([O])=O + [CH2]C#N | 77.4 |

COC(N)C(=O)OCC(=O)O:

| bond | radicals formed | enthalpy of homolysis (kcal/mol) |
| --- | --- | --- |
| O-H | COC(N)C(=O)OCC([O])=O + [H] (hydrogen atom) | 111.7 |
| C-O | COC(N)C(=O)OC[C]=O + [OH] (hydroxyl radical) | 109.5 |
| N-H | COC([NH])C(=O)OCC(=O)O + [H] (hydrogen atom) | 105.1 |
| C-O | COC(N)[C]=O + [O]CC(=O)O | 100.6 |
| C-H | [CH2]OC(N)C(=O)OCC(=O)O + [H] (hydrogen atom) | 97.4 |
| C-H | COC(N)C(=O)O[CH]C(=O)O + [H] (hydrogen atom) | 94.1 |
| C-C | [CH2]OC(=O)C(N)OC + O=[C]O | 90.6 |
| C-C | CO[CH]N + O=[C]OCC(=O)O | 88.4 |
| C-O | [CH3] (methyl radical) + NC([O])C(=O)OCC(=O)O | 86.7 |
| C-O | COC(N)C([O])=O + [CH2]C(=O)O | 84.3 |
| C-H | CO[C](N)C(=O)OCC(=O)O + [H] (hydrogen atom) | 82.3 |
| C-N | CO[CH]C(=O)OCC(=O)O + [NH2] (amino radical) | 79.8 |
| C-O | C[O] (methoxy radical) + N[CH]C(=O)OCC(=O)O | 69.3 |

COC(N)C(=O)OCC(C)(C)C:

| bond | radicals formed | enthalpy of homolysis (kcal/mol) |
| --- | --- | --- |
| N-H | COC([NH])C(=O)OCC(C)(C)C + [H] (hydrogen atom) | 103.8 |
| C-H | [CH2]C(C)(C)COC(=O)C(N)OC + [H] (hydrogen atom) | 102.7 |
| C-H | COC(N)C(=O)O[CH]C(C)(C)C + [H] (hydrogen atom) | 99.1 |
| C-O | COC(N)[C]=O + CC(C)(C)C[O] | 98.9 |
| C-H | [CH2]OC(N)C(=O)OCC(C)(C)C + [H] (hydrogen atom) | 96.4 |
| C-O | COC(N)C([O])=O + [CH2]C(C)(C)C | 92.0 |
| C-C | [CH2]OC(=O)C(N)OC + C[C](C)C (tert-butyl radical) | 88.3 |
| C-C | COC(N)C(=O)OC[C](C)C + [CH3] (methyl radical) | 87.8 |
| C-C | CO[CH]N + CC(C)(C)CO[C]=O | 86.0 |
| C-O | [CH3] (methyl radical) + CC(C)(C)COC(=O)C(N)[O] | 85.0 |
| C-H | CO[C](N)C(=O)OCC(C)(C)C + [H] (hydrogen atom) | 82.5 |
| C-N | CO[CH]C(=O)OCC(C)(C)C + [NH2] (amino radical) | 79.5 |
| C-O | C[O] (methoxy radical) + CC(C)(C)COC(=O)[CH]N | 69.5 |

COC(N)C(=O)OCC(C)=O:

| bond | radicals formed | enthalpy of homolysis (kcal/mol) |
| --- | --- | --- |
| N-H | COC([NH])C(=O)OCC(C)=O + [H] (hydrogen atom) | 104.0 |
| C-O | COC(N)[C]=O + CC(=O)C[O] | 98.9 |
| C-H | [CH2]OC(N)C(=O)OCC(C)=O + [H] (hydrogen atom) | 97.4 |
| C-H | [CH2]C(=O)COC(=O)C(N)OC + [H] (hydrogen atom) | 96.8 |
| C-H | COC(N)C(=O)O[CH]C(C)=O + [H] (hydrogen atom) | 91.9 |
| C-C | CO[CH]N + CC(=O)CO[C]=O | 88.3 |
| C-O | [CH3] (methyl radical) + CC(=O)COC(=O)C(N)[O] | 86.4 |
| C-C | COC(N)C(=O)OC[C]=O + [CH3] (methyl radical) | 86.0 |
| C-O | COC(N)C([O])=O + [CH2]C(C)=O | 83.7 |
| C-C | [CH2]OC(=O)C(N)OC + C[C]=O (acetyl radical) | 82.7 |
| C-H | CO[C](N)C(=O)OCC(C)=O + [H] (hydrogen atom) | 82.3 |
| C-N | CO[CH]C(=O)OCC(C)=O + [NH2] (amino radical) | 80.2 |
| C-O | C[O] (methoxy radical) + CC(=O)COC(=O)[CH]N | 69.4 |

COC(N)C(=O)OCC(F)(F)F:

| bond | radicals formed | enthalpy of homolysis (kcal/mol) |
| --- | --- | --- |
| C-F | COC(N)C(=O)OC[C](F)F + [F] (fluorine atom) | 126.8 |
| N-H | COC([NH])C(=O)OCC(F)(F)F + [H] (hydrogen atom) | 104.1 |
| C-H | COC(N)C(=O)O[CH]C(F)(F)F + [H] (hydrogen atom) | 100.1 |
| C-O | COC(N)[C]=O + [O]CC(F)(F)F | 98.6 |
| C-H | [CH2]OC(N)C(=O)OCC(F)(F)F + [H] (hydrogen atom) | 96.6 |
| C-C | [CH2]OC(=O)C(N)OC + F[C](F)F | 96.4 |
| C-O | COC(N)C([O])=O + [CH2]C(F)(F)F | 88.4 |
| C-C | CO[CH]N + O=[C]OCC(F)(F)F | 87.4 |
| C-O | [CH3] (methyl radical) + NC([O])C(=O)OCC(F)(F)F | 85.4 |
| C-H | CO[C](N)C(=O)OCC(F)(F)F + [H] (hydrogen atom) | 80.7 |
| C-N | CO[CH]C(=O)OCC(F)(F)F + [NH2] (amino radical) | 78.6 |
| C-O | C[O] (methoxy radical) + N[CH]C(=O)OCC(F)(F)F | 68.0 |

COC(N)C(=O)OCC(N)=O:

| bond | radicals formed | enthalpy of homolysis (kcal/mol) |
| --- | --- | --- |
| N-H | COC(N)C(=O)OCC([NH])=O + [H] (hydrogen atom) | 116.4 |
| N-H | COC([NH])C(=O)OCC(N)=O + [H] (hydrogen atom) | 104.2 |
| C-N | COC(N)C(=O)OC[C]=O + [NH2] (amino radical) | 101.4 |
| C-O | COC(N)[C]=O + NC(=O)C[O] | 98.7 |
| C-H | [CH2]OC(N)C(=O)OCC(N)=O + [H] (hydrogen atom) | 97.8 |
| C-H | COC(N)C(=O)O[CH]C(N)=O + [H] (hydrogen atom) | 96.7 |
| C-C | CO[CH]N + NC(=O)CO[C]=O | 88.3 |
| C-C | [CH2]OC(=O)C(N)OC + N[C]=O | 87.7 |
| C-O | COC(N)C([O])=O + [CH2]C(N)=O | 87.4 |
| C-O | [CH3] (methyl radical) + NC(=O)COC(=O)C(N)[O] | 86.3 |
| C-H | CO[C](N)C(=O)OCC(N)=O + [H] (hydrogen atom) | 82.5 |
| C-N | CO[CH]C(=O)OCC(N)=O + [NH2] (amino radical) | 80.4 |
| C-O | C[O] (methoxy radical) + N[CH]C(=O)OCC(N)=O | 70.0 |